**Calculated conformers of CC(C)CC(=O)OC(=O)COC(F)(F)F (gas phase, atoms numbered as in the SMILES, hydrogens last, ±0.004 eV)**

conformer: shape, ΔE (eV)
1: C1-C2-C4-C5 -179°; C2-C4-C5-O6 -121°; C4-C5-O7-C8 166°; C5-O7-C8-O9 133°; O7-C8-C10-O11 -21°, 0.000
2: C1-C2-C4-C5 64°; C2-C4-C5-O6 -3°; C4-C5-O7-C8 -161°; C5-O7-C8-O9 -137°; O7-C8-C10-O11 25°, 0.028
3: C1-C2-C4-C5 -66°; C2-C4-C5-O6 -90°; C4-C5-O7-C8 -175°; C5-O7-C8-O9 -132°; O7-C8-C10-O11 28°, 0.037
4: C1-C2-C4-C5 179°; C2-C4-C5-O6 -116°; C4-C5-O7-C8 -141°; C5-O7-C8-O9 26°; O7-C8-C10-O11 -172°, 0.040
5: C1-C2-C4-C5 -68°; C2-C4-C5-O6 -17°; C4-C5-O7-C8 -77°; C5-O7-C8-O9 -1°; O7-C8-C10-O11 -176°, 0.041